Reaction thermochemistry, computed (gas phase, 298.15 K, ±0.4 to 1 kcal/mol)

reaction	reaction enthalpy (kcal/mol)
COc1cccc(S(=O)(=O)NCC(=O)O)c1 + O[N+](=O)[O-] -> COc1cccc(S(=O)(=O)NCC(=O)O)c1[N+](=O)[O-] + O	-20.7
COc1cccc(S(=O)(=O)NCC(=O)O)c1 + CO -> COC(=O)CNS(=O)(=O)c1cccc(OC)c1 + O	-6.0
COc1cccc(S(=O)(=O)NCC(=O)O)c1 + C -> CC(=O)O + CNS(=O)(=O)c1cccc(OC)c1	2.8
COc1cccc(S(=O)(=O)NCC(=O)O)c1 + CN -> CNC(=O)CNS(=O)(=O)c1cccc(OC)c1 + O	-7.3
CSCNc1cccc(C2CC2)c1 + OO -> CS(=O)CNc1cccc(C2CC2)c1 + O	-52.5
CSCNc1cccc(C2CC2)c1 + O[N+](=O)[O-] -> CSCNc1cc(C2CC2)ccc1[N+](=O)[O-] + O	-33.1
CSCNc1cccc(C2CC2)c1 + ClCl -> CSCNc1cc(Cl)cc(C2CC2)c1 + Cl	-30.2
CSCNc1cccc(C2CC2)c1 + O[N+](=O)[O-] -> CSCNc1cccc(C2CC2)c1[N+](=O)[O-] + O	-29.9
C1CC(C2CC2)=NN1 + [H][H] -> CC(C)C1=NNCC1	-37.4
C1CC(C2CC2)=NN1 + ClCl -> ClC1(C2=NNCC2)CC1 + Cl	-29.4
C1CC(C2CC2)=NN1 + ClCl -> ClC1CC1C1=NNCC1 + Cl	-28.6
C1CC(C2CC2)=NN1 + [H][H] -> CCCC1=NNCC1	-36.3
C#Cc1nc(CC)co1 + O[N+](=O)[O-] -> C#Cc1nc(CC)c([N+](=O)[O-])o1 + O	-23.2
C#Cc1nc(CC)co1 + ClCl -> C#Cc1nc(CCCl)co1 + Cl	-28.6
C#Cc1nc(CC)co1 + C -> C#C + CCc1coc(C)n1	1.5
C#Cc1nc(CC)co1 + C -> C#Cc1nc(C)co1 + CC	2.6
NCC(O)CBr + C -> CCN + OCCBr	8.2
NCC(O)CBr + ClCl -> NC(Cl)C(O)CBr + Cl	-34.8
NCC(O)CBr + N -> NCC(O)CN + Br	4.6
NCC(O)CBr -> NCC=CBr + O	15.3
C=Cc1cccc(NCC(F)(F)F)c1 + Cl -> FC(F)(F)CNc1cccc(CCCl)c1	-13.1
C=Cc1cccc(NCC(F)(F)F)c1 + ClCl -> C=Cc1cc(NCC(F)(F)F)ccc1Cl + Cl	-28.5
C=Cc1cccc(NCC(F)(F)F)c1 + Br -> CC(Br)c1cccc(NCC(F)(F)F)c1	-16.5
C=Cc1cccc(NCC(F)(F)F)c1 + ClCl -> C=Cc1cccc(NC(Cl)C(F)(F)F)c1 + Cl	-29.2